# Calculated enthalpies of isomers (gas phase, 298.15 K)

## C4H7NOS (±0.17 kcal/mol)

isomer: relative enthalpy (kcal/mol)
SC/N=C\[C@H]1CO1: 3.4
SC/N=C/[C@H]1CO1: 0.0

## C9H17NOS (±0.5 kcal/mol)

ON[C@]12CCCC[C@@H]1CSCC2: 42.7
CC[C@H]1CN[C@H](C=O)[C@H](SC)C1: 26.8
CS[C@@H]1CC[C@@H](NC(C)=O)CC1: 0.0
C1CO[C@H]2CCNC[C@H]2CSC1: 31.4
NC[C@H]1C[C@H](S)C[C@H]2CCO[C@@H]12: 21.7

## C10H10BrNO (±0.2 kcal/mol)

Cc1ccc([C@H]2NC(=O)[C@H]2Br)cc1: 0.9
Cc1ccc([C@H]2NC(=O)[C@@H]2Br)cc1: 0.0